Tautomers (calculated, isolated molecules, 298.15 K, ±0.4 to 0.8 kcal/mol):

tautomer A	tautomer B	ΔH (A to B) (kcal/mol)	ΔG (A to B) (kcal/mol)
CC(C)c1ccc2nc(F)[nH]c2c1	CC(C)c1ccc2[nH]c(F)nc2c1	0.1	0.1
CC(Cc1ccc(F)cc1)OC(=O)C[SiH3]	CC(Cc1ccc(F)cc1)OC(O)=C[SiH3]	23.8	23.5
COCC(=O)CSC	COC=C(O)CSC	8.0	7.9
COCC(=O)CSC	COCC(O)=CSC	8.9	9.3
N#CC(Br)CCC=O	N#CC(Br)CC=CO	8.9	8.5
CN(C)C(C)(C)CC(N)=O	CN(C)C(C)(C)C=C(N)O	18.3	18.6
CN(C)C(C)(C)CC(N)=O	CN(C)C(C)(C)CC(=N)O	10.0	10.6
O=C(Cc1cccc(Cl)c1)C1NCC2CCOC21	OC(=Cc1cccc(Cl)c1)C1NCC2CCOC21	5.5	5.8
O=C(Cc1cccc(Cl)c1)C1NCC2CCOC21	OC(Cc1cccc(Cl)c1)=C1NCC2CCOC12	7.0	6.4
O=C(CCl)Nc1cccc(F)c1	OC(CCl)=Nc1cccc(F)c1	13.2	13.5
O=C(CCl)Nc1cccc(F)c1	OC(=CCl)Nc1cccc(F)c1	23.0	23.0